Heats of reaction (computed, gas phase, 298.15 K, ±3 kJ/mol)

{"reaction": "O=C(O)c1cnc(C(F)(F)F)nc1 + ClCl ⇌ O=C(O)c1cnc(C(F)(F)F)nc1Cl + Cl", "delta_h_kj_per_mol": -105.4, "delta_g_kj_per_mol": -102.0}
{"reaction": "O=C(O)c1cnc(C(F)(F)F)nc1 + C ⇌ Cc1ncc(C(=O)O)cn1 + FC(F)F", "delta_h_kj_per_mol": -11.9, "delta_g_kj_per_mol": -21.8}
{"reaction": "O=C(O)c1cnc(C(F)(F)F)nc1 + C ⇌ Cc1cnc(C(F)(F)F)nc1 + O=CO", "delta_h_kj_per_mol": 26.1, "delta_g_kj_per_mol": 15.1}
{"reaction": "O=C(O)c1cnc(C(F)(F)F)nc1 ⇌ FC(F)(F)c1ncccn1 + O=C=O", "delta_h_kj_per_mol": -28.5, "delta_g_kj_per_mol": -72.7}
{"reaction": "O=C(O)c1cnc(C(F)(F)F)nc1 + CN ⇌ CNC(=O)c1cnc(C(F)(F)F)nc1 + O", "delta_h_kj_per_mol": -28.0, "delta_g_kj_per_mol": -25.4}
{"reaction": "O=C(O)c1cnc(C(F)(F)F)nc1 + O[N+](=O)[O-] ⇌ O=C(O)c1cnc(C(F)(F)F)nc1[N+](=O)[O-] + O", "delta_h_kj_per_mol": -80.3, "delta_g_kj_per_mol": -73.9}
{"reaction": "O=C(O)c1cnc(C(F)(F)F)nc1 + CO ⇌ COC(=O)c1cnc(C(F)(F)F)nc1 + O", "delta_h_kj_per_mol": -23.5, "delta_g_kj_per_mol": -18.2}
{"reaction": "O=C(O)c1cnc(C2CC2)nc1 + ClCl ⇌ O=C(O)c1cnc(C2CC2)nc1Cl + Cl", "delta_h_kj_per_mol": -109.4, "delta_g_kj_per_mol": -106.3}
{"reaction": "O=C(O)c1cnc(C2CC2)nc1 + ClCl ⇌ O=C(O)c1cnc(C2(Cl)CC2)nc1 + Cl", "delta_h_kj_per_mol": -93.4, "delta_g_kj_per_mol": -91.4}
{"reaction": "O=C(O)c1cnc(C2CC2)nc1 + [H][H] ⇌ CC(C)c1ncc(C(=O)O)cn1", "delta_h_kj_per_mol": -146.1, "delta_g_kj_per_mol": -113.9}
{"reaction": "O=C(O)c1cnc(C2CC2)nc1 + CN ⇌ CNC(=O)c1cnc(C2CC2)nc1 + O", "delta_h_kj_per_mol": -24.6, "delta_g_kj_per_mol": -22.2}
{"reaction": "O=C(O)c1cnc(C2CC2)nc1 + O[N+](=O)[O-] ⇌ O=C(O)c1cnc(C2CC2)nc1[N+](=O)[O-] + O", "delta_h_kj_per_mol": -92.6, "delta_g_kj_per_mol": -86.4}
{"reaction": "O=C(O)c1cnc(C2CC2)nc1 + C ⇌ Cc1cnc(C2CC2)nc1 + O=CO", "delta_h_kj_per_mol": 37.1, "delta_g_kj_per_mol": 25.5}
{"reaction": "O=C(O)c1cnc(C2CC2)nc1 + [H][H] ⇌ CCCc1ncc(C(=O)O)cn1", "delta_h_kj_per_mol": -140.8, "delta_g_kj_per_mol": -109.9}
{"reaction": "O=C(O)c1cnc(CO)nc1 + O[N+](=O)[O-] ⇌ O=C(O)c1cnc(CO)nc1[N+](=O)[O-] + O", "delta_h_kj_per_mol": -86.6, "delta_g_kj_per_mol": -81.0}
{"reaction": "O=C(O)c1cnc(CO)nc1 + CO ⇌ COC(=O)c1cnc(CO)nc1 + O", "delta_h_kj_per_mol": -22.6, "delta_g_kj_per_mol": -17.7}
{"reaction": "O=C(O)c1cnc(CO)nc1 + CN ⇌ CNC(=O)c1cnc(CO)nc1 + O", "delta_h_kj_per_mol": -26.0, "delta_g_kj_per_mol": -23.7}
{"reaction": "O=C(O)c1cnc(CO)nc1 ⇌ OCc1ncccn1 + O=C=O", "delta_h_kj_per_mol": -24.3, "delta_g_kj_per_mol": -68.8}
{"reaction": "O=C(O)c1cnc(CO)nc1 + C ⇌ CO + Cc1ncc(C(=O)O)cn1", "delta_h_kj_per_mol": 23.9, "delta_g_kj_per_mol": 12.7}
{"reaction": "O=C(O)c1cnc(CO)nc1 + ClCl ⇌ O=C(O)c1cnc(CO)nc1Cl + Cl", "delta_h_kj_per_mol": -108.1, "delta_g_kj_per_mol": -105.5}
{"reaction": "O=C(O)c1cnc(CO)nc1 ⇌ O=Cc1ncc(C(=O)O)cn1 + [H][H]", "delta_h_kj_per_mol": 98.2, "delta_g_kj_per_mol": 61.5}
{"reaction": "O=C(O)c1cnc(CO)nc1 + ClCl ⇌ O=C(O)c1cnc(C(O)Cl)nc1 + Cl", "delta_h_kj_per_mol": -132.3, "delta_g_kj_per_mol": -128.4}